**Computed reaction thermochemistry (isolated molecules, 298.15 K, machine-learned potential, ±3 kJ/mol)**

reaction: type, reaction enthalpy (kJ/mol)
O=C(NCCl)OCc1ccccc1 + nitric acid (O[N+](=O)[O-]) = O=C(NCCl)OCc1ccc([N+](=O)[O-])cc1 + water (O): nitration of the aromatic ring with nitric acid, -122
O=C(NCCl)OCc1ccccc1 + methane (C) = COC(=O)NCCl + toluene (Cc1ccccc1): exchange of groups with methane, 18
O=C(NCCl)OCc1ccccc1 + chlorine (ClCl) = O=C(NCCl)OC(Cl)c1ccccc1 + hydrogen chloride (Cl): chlorination of a saturated carbon, -116
O=C(NCCl)OCc1ccccc1 + chlorine (ClCl) = O=C(NC(Cl)Cl)OCc1ccccc1 + hydrogen chloride (Cl): chlorination of a saturated carbon, -106